Relaxed molecules: calculated positions (nm); atoms in the order of the SMILES, hydrogens last

atom x y z
C1 -0.4703 -0.1037 -0.1276
C2 -0.3691 -0.0550 -0.0288
O3 -0.3855 -0.0436 0.0895
O4 -0.2526 -0.0246 -0.0922
C5 -0.1498 0.0246 -0.0140
C6 -0.0325 0.0514 -0.0702
C7 0.0829 0.1050 0.0049
C8 0.0989 0.0845 0.1509
C9 0.1895 0.0089 0.0560
C10 0.3307 0.0541 0.0458
C11 0.4335 -0.0522 0.0179
O12 0.3606 0.1710 0.0588
H13 -0.5638 -0.1234 -0.0766
H14 -0.4846 -0.0291 -0.2055
H15 -0.4338 -0.1945 -0.1752
H16 -0.1744 0.0390 0.0900
H17 -0.0203 0.0345 -0.1765
H18 0.1258 0.1969 -0.0331
H19 0.1463 0.1640 0.2066
H20 0.0254 0.0260 0.2038
H21 0.1700 -0.0966 0.0429
H22 0.4097 -0.1026 -0.0758
H23 0.4309 -0.1276 0.0965
H24 0.5324 -0.0075 0.0122

SMILES: CC(=O)O/C=C/[C@H]1C[C@@H]1C(C)=O

---

atom x y z
C1 0.0644 -0.0808 -0.2130
C2 0.0934 -0.1338 -0.0943
C3 0.0661 -0.0652 0.0370
C4 -0.0580 -0.1216 0.1041
C5 -0.0440 -0.2659 0.1467
C6 -0.1715 -0.3369 0.1835
O7 0.0640 -0.3208 0.1515
O8 0.0417 0.0737 0.0209
C9 0.1601 0.1475 0.0012
C10 0.1330 0.2860 -0.0472
C11 0.0180 0.3434 -0.0824
C12 -0.1183 0.2827 -0.0804
F13 -0.1474 0.2294 -0.2030
F14 -0.2096 0.3817 -0.0593
H15 0.0206 0.0177 -0.2218
H16 0.0839 -0.1356 -0.3040
H17 0.1366 -0.2328 -0.0867
H18 0.1518 -0.0801 0.1035
H19 -0.0803 -0.0631 0.1937
H20 -0.1439 -0.1109 0.0374
H21 -0.2285 -0.3557 0.0924
H22 -0.1490 -0.4312 0.2323
H23 -0.2333 -0.2743 0.2478
H24 0.2167 0.1526 0.0951
H25 0.2242 0.0979 -0.0725
H26 0.2230 0.3456 -0.0570
H27 0.0196 0.4452 -0.1193
H28 -0.1331 0.2056 -0.0061

SMILES: C=C[C@H](CC(C)=O)OC/C=C\C(F)F

---

atom x y z
C1 -0.0718 -0.1166 -0.0310
C2 0.0009 0.0150 -0.0449
O3 0.1263 -0.0103 -0.1037
C4 0.0200 0.0827 0.0898
F5 0.0825 0.0054 0.1783
F6 0.0930 0.1946 0.0760
F7 -0.0977 0.1182 0.1424
H8 -0.0129 -0.1850 0.0295
H9 -0.0853 -0.1600 -0.1297
H10 -0.1691 -0.1023 0.0151
H11 -0.0577 0.0853 -0.1049
H12 0.1718 0.0732 -0.1169

SMILES: C[C@H](O)C(F)(F)F

---

atom x y z
C1 -0.0091 -0.1284 -0.0891
N2 0.0070 0.0033 -0.0311
C3 0.0663 0.0043 0.0967
C4 0.1174 -0.1009 0.1618
N5 0.1956 -0.0899 0.2789
C6 -0.1145 0.0841 -0.0389
C7 -0.1327 0.1391 -0.1791
O8 -0.0175 0.2099 -0.2196
H9 -0.0744 -0.1926 -0.0283
H10 -0.0523 -0.1194 -0.1884
H11 0.0881 -0.1765 -0.0985
H12 0.0749 0.1034 0.1398
H13 0.1104 -0.2012 0.1225
H14 0.1702 -0.1583 0.3486
H15 0.1912 0.0023 0.3197
H16 -0.2030 0.0270 -0.0076
H17 -0.1029 0.1681 0.0296
H18 -0.2163 0.2089 -0.1804
H19 -0.1556 0.0588 -0.2500
H20 0.0568 0.1581 -0.1865

SMILES: CN(/C=C/N)CCO